Computed enthalpies of homolysis (isolated molecules, 298.15 K, some bonds left out, machine-learned potential, ±0.6 kcal/mol)

**CNS(=O)(=O)c1cccc(OC(C)=O)c1**

bond	radicals formed	enthalpy of homolysis (kcal/mol)
C-H	CNS(=O)(=O)c1[c]ccc(OC(C)=O)c1 + [H] (hydrogen atom)	115.3
C-H	CNS(=O)(=O)c1cc[c]c(OC(C)=O)c1 + [H] (hydrogen atom)	115.1
C-H	CNS(=O)(=O)c1[c]c(OC(C)=O)ccc1 + [H] (hydrogen atom)	114.9
C-H	CNS(=O)(=O)c1c[c]cc(OC(C)=O)c1 + [H] (hydrogen atom)	113.4
N-H	C[N]S(=O)(=O)c1cccc(OC(C)=O)c1 + [H] (hydrogen atom)	102.0
C-O	CNS(=O)(=O)c1c[c]ccc1 + CC([O])=O	100.9
C-H	[CH2]C(=O)Oc1cccc(S(=O)(=O)NC)c1 + [H] (hydrogen atom)	98.9
C-H	[CH2]NS(=O)(=O)c1cccc(OC(C)=O)c1 + [H] (hydrogen atom)	96.4
C-C	CNS(=O)(=O)c1cccc(O[C]=O)c1 + [CH3] (methyl radical)	95.6
C-N	[CH3] (methyl radical) + CC(=O)Oc1cccc(S([NH])(=O)=O)c1	89.8
C-S	CN[S](=O)=O + CC(=O)Oc1c[c]ccc1	85.8
C-O	CNS(=O)(=O)c1cccc([O])c1 + C[C]=O (acetyl radical)	78.7
N-S	C[NH] + CC(=O)Oc1cccc([S](=O)=O)c1	75.5

**COC(=CC#N)C1CC1**

bond	radicals formed	enthalpy of homolysis (kcal/mol)
C-C	[CH]=C(OC)C1CC1 + [C]#N	135.9
C-C	CO[C]=CC#N + [CH]1CC1	113.4
C-H	COC(=CC#N)C1[CH]C1 + [H] (hydrogen atom)	108.7
C-H	COC(=[C]C#N)C1CC1 + [H] (hydrogen atom)	106.9
C-O	C[O] (methoxy radical) + N#CC=[C]C1CC1	101.0
C-H	[CH2]OC(=CC#N)C1CC1 + [H] (hydrogen atom)	100.0
C-H	COC(=CC#N)[C]1CC1 + [H] (hydrogen atom)	97.2
C-O	[CH3] (methyl radical) + N#CC=C([O])C1CC1	58.9

**COOC(=O)Cc1ccc(C)cc1**

bond	radicals formed	enthalpy of homolysis (kcal/mol)
C-H	COOC(=O)Cc1[c]cc(C)cc1 + [H] (hydrogen atom)	112.9
C-H	COOC(=O)Cc1c[c]c(C)cc1 + [H] (hydrogen atom)	112.6
C-C	COOC(=O)Cc1cc[c]cc1 + [CH3] (methyl radical)	103.5
C-C	[CH2]C(=O)OOC + Cc1cc[c]cc1	99.4
C-H	[CH2]c1ccc(CC(=O)OOC)cc1 + [H] (hydrogen atom)	89.5
C-H	COOC(=O)[CH]c1ccc(C)cc1 + [H] (hydrogen atom)	84.2
C-O	CO[O] + Cc1ccc(C[C]=O)cc1	77.8
C-O	[CH3] (methyl radical) + Cc1ccc(CC(=O)O[O])cc1	74.9
O-O	C[O] (methoxy radical) + Cc1ccc(CC([O])=O)cc1	36.7